## Calculated heats of reaction (gas phase, 298.15 K, machine-learned potential, ±0.04 eV)

| reaction | type | reaction enthalpy (eV) |
| --- | --- | --- |
| Cc1cnc(-c2ccccc2)nc1 + chlorine, ClCl → Cc1cnc(-c2ccccc2)nc1Cl + hydrogen chloride, Cl | chlorination of the aromatic ring | -1.397 |
| Cc1cnc(-c2ccccc2)nc1 + nitric acid, O[N+](=O)[O-] → Cc1cnc(-c2ccccc2[N+](=O)[O-])nc1 + water, O | nitration of the aromatic ring with nitric acid | -1.076 |